Relaxed molecules: calculated positions (Å); atoms in the order of the SMILES, hydrogens last

## C/C=C/c1cccc(CC#N)c1

23
C/C=C/c1cccc(CC#N)c1
C -1.760 -0.100 3.796
C -1.225 0.082 2.413
C -0.423 -0.796 1.802
C 0.136 -0.680 0.449
C 0.808 -1.777 -0.100
C 1.341 -1.717 -1.380
C 1.220 -0.558 -2.139
C 0.562 0.546 -1.605
C 0.433 1.851 -2.364
C 0.787 1.745 -3.777
N 1.077 1.650 -4.892
C 0.029 0.480 -0.322
H -1.413 -1.036 4.230
H -2.851 -0.103 3.795
H -1.446 0.718 4.445
H -1.527 0.985 1.893
H -0.151 -1.701 2.336
H 0.905 -2.682 0.483
H 1.851 -2.576 -1.793
H 1.631 -0.516 -3.138
H 1.078 2.610 -1.915
H -0.589 2.224 -2.298
H -0.473 1.350 0.082

## OCCc1nccc(-c2ccc(Cl)cc2)n1

27
OCCc1nccc(-c2ccc(Cl)cc2)n1
O -4.318 2.134 -0.961
C -3.465 2.559 0.081
C -1.993 2.344 -0.237
C -1.579 0.901 -0.292
N -2.518 -0.008 -0.585
C -2.108 -1.278 -0.648
C -0.797 -1.652 -0.428
C 0.111 -0.638 -0.115
C 1.541 -0.898 0.156
C 2.028 -2.193 0.354
C 3.373 -2.417 0.610
C 4.241 -1.335 0.668
Cl 5.918 -1.607 0.985
C 3.781 -0.038 0.480
C 2.434 0.173 0.227
N -0.294 0.636 -0.052
H -4.123 1.196 -1.078
H -3.649 3.622 0.217
H -3.716 2.053 1.020
H -1.775 2.798 -1.208
H -1.365 2.844 0.499
H -2.863 -2.014 -0.890
H -0.505 -2.686 -0.509
H 1.360 -3.041 0.326
H 3.748 -3.417 0.766
H 4.473 0.789 0.531
H 2.057 1.174 0.081

## O=C(O)CCNC(=O)C[N+](=O)[O-]

20
O=C(O)CCNC(=O)C[N+](=O)[O-]
O 0.225 -1.698 1.905
C 1.230 -1.749 1.241
O 1.877 -2.900 0.990
C 1.909 -0.569 0.607
C 1.128 0.712 0.836
N -0.178 0.676 0.208
C -0.303 0.955 -1.100
O 0.615 1.293 -1.826
C -1.693 0.818 -1.720
N -2.807 1.042 -0.758
O -3.459 2.063 -0.874
O -2.985 0.181 0.095
H 1.382 -3.599 1.437
H 2.914 -0.492 1.025
H 2.029 -0.761 -0.460
H 1.678 1.550 0.413
H 0.980 0.882 1.898
H -0.940 0.229 0.695
H -1.814 -0.191 -2.104
H -1.788 1.554 -2.508